Isomers of C5H6ClNO (calculated, isolated molecules, 298.15 K, from a machine-learned potential, ±0.18 kcal/mol)

isomer: relative enthalpy (kcal/mol)
C=C(Cl)/C=C\C(N)=O: 6.5
C=C(Cl)/C=C/C(N)=O: 0.0